Calculated reaction energies (isolated molecules, 298.15 K, from a machine-learned potential, ±4 kJ/mol)

reaction                                                                                                                               type                                                   ΔH (kJ/mol)  Gibbs energy of reaction (kJ/mol)  log10 K
C=C(C)C=COCC(=C)C(F)(F)F + hydrogen chloride (Cl) ⇌ C=C(C)CC(Cl)OCC(=C)C(F)(F)F                                                        addition of hydrogen chloride to the C=C bond          -51          -7                                 1.2
C=C(C)C=COCC(=C)C(F)(F)F + methane (C) ⇌ isobutene (C=C(C)C) + C=COCC(=C)C(F)(F)F                                                      exchange of groups with methane                        28           19                                 -3.3
C=C(C)C=COCC(=C)C(F)(F)F + hydrogen ([H][H]) ⇌ C=C(C)CCOCC(=C)C(F)(F)F                                                                 hydrogenation of the C=C bond                          -94          -57                                10.1
C=C(C)C=COCC(=C)C(F)(F)F + hydrogen chloride (Cl) ⇌ C=C(C)C(Cl)COCC(=C)C(F)(F)F                                                        addition of hydrogen chloride to the C=C bond          -32          13                                 -2.2
C=C(C)C=COCC(=C)C(F)(F)F + hydrogen bromide (Br) ⇌ C=C(COC=CC(C)(C)Br)C(F)(F)F                                                         addition of hydrogen bromide to the C=C bond           -61          -14                                2.4
C=C(C)C=COCC(=C)C(F)(F)F + methane (C) ⇌ C=C(C)C=COCC(=C)C + fluoroform (FC(F)F)                                                       exchange of groups with methane                        19           10                                 -1.8
C=C(C)C=COCC(=C)C(F)(F)F + ethylene (C=C) ⇌ C=C(COC1C=C(C)CCC1)C(F)(F)F                                                                Diels-Alder reaction with ethylene                     -163         -105                               18.4
C=C(C)C=COCC(=C)C(F)(F)F + chlorine (ClCl) ⇌ C=C(C)C=COC(Cl)C(=C)C(F)(F)F + hydrogen chloride (Cl)                                     chlorination of a saturated carbon                     -117         -114                               20.0
CN(C)C(Oc1cnnc(N)n1)N(C=O)Cc1nnc[nH]1 + nitric acid (O[N+](=O)[O-]) ⇌ CN(C)C(Oc1nc(N)nnc1[N+](=O)[O-])N(C=O)Cc1nnc[nH]1 + water (O)    nitration of the aromatic ring with nitric acid        -86          -82                                14.4
CN(C)C(Oc1cnnc(N)n1)N(C=O)Cc1nnc[nH]1 + chlorine (ClCl) ⇌ CN(C)C(Oc1nc(N)nnc1Cl)N(C=O)Cc1nnc[nH]1 + hydrogen chloride (Cl)             chlorination of the aromatic ring                      -114         -113                               19.8
CN(C)C(Oc1cnnc(N)n1)N(C=O)Cc1nnc[nH]1 + chlorine (ClCl) ⇌ CN(C)C(Oc1cnnc(N)n1)N(C=O)Cc1nnc(Cl)[nH]1 + hydrogen chloride (Cl)           chlorination of the aromatic ring                      -103         -103                               18.0
CN(C)C(Oc1cnnc(N)n1)N(C=O)Cc1nnc[nH]1 + hydrogen peroxide (OO) ⇌ CN(C)C(Oc1cnnc(N)n1)N(Cc1nnc[nH]1)C(=O)O + water (O)                  oxidation of the C(=O)-H group with hydrogen peroxide  -344         -338                               59.1
CN(C)C(Oc1cnnc(N)n1)N(C=O)Cc1nnc[nH]1 + nitric acid (O[N+](=O)[O-]) ⇌ CN(C)C(Oc1cnnc(N)n1)N(C=O)Cc1nnc([N+](=O)[O-])[nH]1 + water (O)  nitration of the aromatic ring with nitric acid        -96          -93                                16.2
CN(C)C(Oc1cnnc(N)n1)N(C=O)Cc1nnc[nH]1 + methane (C) ⇌ CN(C)C(Oc1cnnc(N)n1)N(C)C=O + Cc1nnc[nH]1                                        exchange of groups with methane                        32           10                                 -1.8
CN(C)C(Oc1cnnc(N)n1)N(C=O)Cc1nnc[nH]1 + water (O) ⇌ CN(C)C(NCc1nnc[nH]1)Oc1cnnc(N)n1 + formic acid (O=CO)                              hydrolysis of the C(=O)-N bond                         26           15                                 -2.7
CN(C)C(Oc1cnnc(N)n1)N(C=O)Cc1nnc[nH]1 + chlorine (ClCl) ⇌ CN(CCl)C(Oc1cnnc(N)n1)N(C=O)Cc1nnc[nH]1 + hydrogen chloride (Cl)             chlorination of a saturated carbon                     -114         -115                               20.1